Enthalpies of isomers of C4H10Si, computed (gas phase, 298.15 K, from a machine-learned potential, ±0.2 kcal/mol):

isomer: relative enthalpy (kcal/mol)
C=C(C)[SiH2]C: 0.0
C=CC[SiH2]C: 0.2
C=C(C)C[SiH3]: 7.0
C[SiH2]C1CC1: 7.1
C/C=C/C[SiH3]: 8.1
C/C=C(\C)[SiH3]: 8.4
CC/C=C/[SiH3]: 9.0
C=CCC[SiH3]: 11.6
[SiH3]C1CCC1 (silylcyclobutane): 17.4
[SiH3]CC1CC1: 17.4